**Computed bond strengths (isolated molecules, 298.15 K, some bonds left out, machine-learned potential, ±0.02 eV)**

**CN1CCOC(c2ccccc2)C1**

bond: radicals formed; bond dissociation enthalpy (eV)
C-N: [CH3] + c1ccc(C2C[N]CCO2)cc1; 3.483
C-C: CN1C[CH]OCC1 + [c]1ccccc1; 4.403
C-H: [CH2]N1CCOC(c2ccccc2)C1 + [H]; 4.044
C-H: CN1[CH]COC(c2ccccc2)C1 + [H]; 4.038
C-H: CN1C[CH]OC(c2ccccc2)C1 + [H]; 4.219
C-H: CN1CCO[C](c2ccccc2)C1 + [H]; 3.752
C-H: CN1CCOC(c2[c]cccc2)C1 + [H]; 4.873
C-H: CN1CCOC(c2c[c]ccc2)C1 + [H]; 4.876
C-H: CN1CCOC(c2cc[c]cc2)C1 + [H]; 4.892
C-H: CN1[CH]C(c2ccccc2)OCC1 + [H]; 4.055

**CCc1cc2ccc(C=O)cc2o1**

C-C: [CH3] + [CH2]c1cc2ccc(C=O)cc2o1; 3.240
C-C: [CH2]C + O=Cc1ccc2c[c]oc2c1; 4.895
C-C: CCc1cc2cc[c]cc2o1 + [CH]=O; 4.355
C-H: [CH2]Cc1cc2ccc(C=O)cc2o1 + [H]; 4.446
C-H: C[CH]c1cc2ccc(C=O)cc2o1 + [H]; 3.657
C-H: CCc1[c]c2ccc(C=O)cc2o1 + [H]; 5.216
C-H: CCc1cc2[c]cc(C=O)cc2o1 + [H]; 4.924
C-H: CCc1cc2c[c]c(C=O)cc2o1 + [H]; 4.936
C-H: CCc1cc2ccc([C]=O)cc2o1 + [H]; 3.942
C-H: CCc1cc2ccc(C=O)[c]c2o1 + [H]; 5.019

**CC(=O)CCO[SiH2]C(F)F**

C-C: [CH3] + O=[C]CCO[SiH2]C(F)F; 3.766
C-C: C[C]=O + [CH2]CO[SiH2]C(F)F; 3.759
C-C: [CH2]C(C)=O + [CH2]O[SiH2]C(F)F; 3.707
C-O: [CH2]CC(C)=O + [O][SiH2]C(F)F; 4.349
O-Si: CC(=O)CC[O] + FC(F)[SiH2]; 5.131
C-Si: CC(=O)CCO[SiH2] + F[CH]F; 3.681
C-F: CC(=O)CCO[SiH2][CH]F + [F]; 4.835
C-H: [CH2]C(=O)CCO[SiH2]C(F)F + [H]; 4.195
C-H: CC(=O)[CH]CO[SiH2]C(F)F + [H]; 4.134
C-H: CC(=O)C[CH]O[SiH2]C(F)F + [H]; 4.226
Si-H: CC(=O)CCO[SiH]C(F)F + [H]; 4.096
C-H: CC(=O)CCO[SiH2][C](F)F + [H]; 4.096

**C[Si](C)(C)CC(C(=O)O)C1CCC1**

C-Si: [CH3] + C[Si](C)CC(C(=O)O)C1CCC1; 4.029
C-Si: C[Si](C)C + [CH2]C(C(=O)O)C1CCC1; 3.951
C-C: [CH2][Si](C)(C)C + O=C(O)[CH]C1CCC1; 3.454
C-C: C[Si](C)(C)C[CH]C1CCC1 + O=[C]O; 3.856
C-O: C[Si](C)(C)CC([C]=O)C1CCC1 + [OH]; 4.733
C-C: C[Si](C)(C)C[CH]C(=O)O + [CH]1CCC1; 3.442
C-H: [CH2][Si](C)(C)CC(C(=O)O)C1CCC1 + [H]; 4.384
C-H: C[Si](C)(C)[CH]C(C(=O)O)C1CCC1 + [H]; 4.251
C-H: C[Si](C)(C)C[C](C(=O)O)C1CCC1 + [H]; 3.759
O-H: C[Si](C)(C)CC(C([O])=O)C1CCC1 + [H]; 4.716
C-H: C[Si](C)(C)CC([C]1CCC1)C(=O)O + [H]; 4.261
C-H: C[Si](C)(C)CC(C(=O)O)C1[CH]CC1 + [H]; 4.360
C-H: C[Si](C)(C)CC(C(=O)O)C1C[CH]C1 + [H]; 4.340

**Brc1cnccn1**

C-Br: [Br] + [c]1cnccn1; 3.336
C-H: Brc1[c]nccn1 + [H]; 4.715
C-H: Brc1cn[c]cn1 + [H]; 4.719
C-H: Brc1cnc[c]n1 + [H]; 4.704

**O=C(CN[N+](=O)[O-])OCc1ccccc1**

C-C: O=[C]OCc1ccccc1 + [CH2]N[N+](=O)[O-]; 3.767
C-N: [CH2]C(=O)OCc1ccccc1 + [NH][N+](=O)[O-]; 3.757
C-O: O=[C]CN[N+](=O)[O-] + [O]Cc1ccccc1; 4.423
C-O: [O]C(=O)CN[N+](=O)[O-] + [CH2]c1ccccc1; 3.478
C-C: [CH2]OC(=O)CN[N+](=O)[O-] + [c]1ccccc1; 4.465
C-H: O=C([CH]N[N+](=O)[O-])OCc1ccccc1 + [H]; 3.769
N-H: O=C(C[N][N+](=O)[O-])OCc1ccccc1 + [H]; 4.515
C-H: O=C(CN[N+](=O)[O-])O[CH]c1ccccc1 + [H]; 3.823
C-H: O=C(CN[N+](=O)[O-])OCc1[c]cccc1 + [H]; 4.896
C-H: O=C(CN[N+](=O)[O-])OCc1c[c]ccc1 + [H]; 4.894
C-H: O=C(CN[N+](=O)[O-])OCc1cc[c]cc1 + [H]; 4.896
N-N: [NH]CC(=O)OCc1ccccc1 + O=[N+][O-]; 2.170

**C=C(C)CC(N=O)N(C)C**

C-C: C=[C]CC(N=O)N(C)C + [CH3]; 4.364
C-C: [CH2]C(=C)C + CN(C)[CH]N=O; 1.890
C-N: C=C(C)C[CH]N(C)C + [N]=O; 1.450
C-N: C=C(C)C[CH]N=O + C[N]C; 2.153
C-H: [CH]=C(C)CC(N=O)N(C)C + [H]; 4.863
C-H: [CH2]C(=C)CC(N=O)N(C)C + [H]; 3.873
C-H: C=C(C)[CH]C(N=O)N(C)C + [H]; 3.818
C-H: C=C(C)C[C](N=O)N(C)C + [H]; 2.828
C-H: [CH2]N(C)C(CC(=C)C)N=O + [H]; 4.000

**Sc1cccnc1Cl**

C-S: [SH] + Clc1[c]cccn1; 3.867
C-Cl: Sc1[c]nccc1 + [Cl]; 4.017
S-H: [S]c1cccnc1Cl + [H]; 3.604
C-H: Sc1[c]ccnc1Cl + [H]; 4.900
C-H: Sc1c[c]cnc1Cl + [H]; 4.948
C-H: Sc1cc[c]nc1Cl + [H]; 4.725